# Bond dissociation enthalpies (calculated, gas phase, 298.15 K, some bonds left out, ±0.5 kcal/mol)

## C=CCC(=O)NCCO

bond: radicals formed, bond dissociation enthalpy (kcal/mol)
- C-C: [CH]=C (vinyl radical) + [CH2]C(=O)NCCO, 96.6
- C-C: [CH2]C=C (allyl radical) + O=[C]NCCO, 73.6
- C-N: C=CC[C]=O + [NH]CCO, 96.8
- C-N: C=CCC([NH])=O + [CH2]CO, 98.9
- C-C: [CH2]NC(=O)CC=C + [CH2]O, 81.4
- C-O: [CH2]CNC(=O)CC=C + [OH] (hydroxyl radical), 96.8
- C-H: [CH]=CCC(=O)NCCO + [H] (hydrogen atom), 111.1
- C-H: C=[C]CC(=O)NCCO + [H] (hydrogen atom), 107.2
- C-H: C=C[CH]C(=O)NCCO + [H] (hydrogen atom), 82.5
- N-H: C=CCC(=O)[N]CCO + [H] (hydrogen atom), 107.4
- C-H: C=CCC(=O)N[CH]CO + [H] (hydrogen atom), 93.8
- C-H: C=CCC(=O)NC[CH]O + [H] (hydrogen atom), 92.5
- O-H: C=CCC(=O)NCC[O] + [H] (hydrogen atom), 105.1

## C=CCC(C=C)SC#N

- C-C: [CH]=C (vinyl radical) + [CH2]C(C=C)SC#N, 100.1
- C-C: [CH2]C=C (allyl radical) + C=C[CH]SC#N, 60.3
- C-C: C=CC[CH]SC#N + [CH]=C (vinyl radical), 97.8
- C-S: C=C[CH]CC=C + N#C[S], 57.7
- C-S: C=CCC([S])C=C + [C]#N, 102.7
- C-H: [CH]=CCC(C=C)SC#N + [H] (hydrogen atom), 111.5
- C-H: C=[C]CC(C=C)SC#N + [H] (hydrogen atom), 108.5
- C-H: C=C[CH]C(C=C)SC#N + [H] (hydrogen atom), 85.3
- C-H: C=CC[C](C=C)SC#N + [H] (hydrogen atom), 83.3
- C-H: C=[C]C(CC=C)SC#N + [H] (hydrogen atom), 109.6
- C-H: [CH]=CC(CC=C)SC#N + [H] (hydrogen atom), 111.9

## CC(O)CON=O

- C-C: [CH3] (methyl radical) + O=NOC[CH]O, 87.9
- C-O: C[CH]CON=O + [OH] (hydroxyl radical), 96.4
- C-C: C[CH]O + [CH2]ON=O, 85.6
- C-O: [CH2]C(C)O + [O]N=O, 61.5
- N-O: CC(O)C[O] + [N]=O, 41.1
- C-H: [CH2]C(O)CON=O + [H] (hydrogen atom), 102.9
- C-H: C[C](O)CON=O + [H] (hydrogen atom), 94.3
- O-H: CC([O])CON=O + [H] (hydrogen atom), 108.0